## Geometry, calculated (gas phase, Å, at the energy minimum)

37
C14H21NO
H 0.351 -1.405 -2.662
H -2.678 1.746 1.361
C -3.599 -1.493 2.102
H 2.190 -0.437 -2.207
H 3.667 1.016 -3.314
H -0.922 0.559 2.810
C -0.023 -0.046 -1.025
N 2.052 0.553 -2.120
H -1.349 -3.027 -1.923
H 4.091 -0.320 -0.492
C -1.949 -1.876 -0.216
H 5.381 -0.032 -1.661
H -4.047 0.831 0.731
C -0.807 0.199 0.096
C -2.591 -0.394 1.779
C -1.776 -0.709 0.529
C -0.216 -1.216 -1.761
H 2.699 2.392 -2.775
C -1.182 -2.124 -1.353
H -4.148 -1.223 3.004
H 4.849 2.423 -1.637
C 3.142 1.449 -2.461
H 5.499 0.624 -0.031
H 3.555 2.139 -0.485
H -3.926 1.164 2.464
H -3.108 -2.449 2.285
H -2.690 -2.604 0.077
H -2.209 -0.010 3.874
C -3.354 0.918 1.568
H -0.637 1.128 0.624
C -1.641 -0.243 2.972
O 0.875 2.158 -1.048
H -4.324 -1.624 1.297
C 4.109 1.689 -1.309
H -1.087 -1.166 3.144
C 4.809 0.419 -0.848
C 0.994 0.991 -1.389
SMILES: CCCNC(=O)c1cccc(C(C)(C)C)c1

23
C9H9NO4
C -0.567 1.143 -0.509
H 0.545 -0.839 2.016
O 0.329 -3.651 -0.975
H -0.463 1.238 -1.582
C -1.382 2.015 0.203
H -1.593 4.078 -0.345
C 0.967 -0.765 -0.687
H -3.120 3.244 -0.084
C 2.402 -2.585 -0.659
C 0.014 -0.042 1.520
O 1.664 -1.671 0.071
N 1.524 -3.707 -1.171
H -0.907 0.702 3.306
O 2.129 -4.592 -1.752
H 2.862 -2.158 -1.544
O 1.070 -0.724 -1.883
C -1.491 1.838 1.585
H -2.191 2.947 -1.556
H -2.128 2.503 2.154
C -0.802 0.824 2.238
C 0.128 0.124 0.142
H 3.123 -3.054 -0.001
C -2.114 3.131 -0.486
SMILES: Cc1cccc(C(=O)OC[N+](=O)[O-])c1

27
C11H10BNO4
N 4.355 2.896 -3.018
H -2.110 1.496 0.172
H -0.185 -0.398 -2.431
C -0.579 -1.507 2.330
H 1.891 3.750 -0.716
O 0.004 -1.171 3.501
C 1.489 0.930 -2.564
H -1.616 -3.015 0.413
O -1.854 -1.597 -0.381
H -0.286 2.992 0.179
H 0.153 -1.985 3.998
B -0.821 -3.073 2.153
C -1.702 0.761 -0.523
C 1.433 2.845 -1.086
C 3.336 2.541 -2.597
C 0.211 2.413 -0.588
C -1.504 -0.565 0.190
H -0.604 0.516 1.832
H -0.524 -4.718 3.159
C 0.268 0.511 -2.059
C -0.869 -0.479 1.495
C 2.074 2.101 -2.077
H 1.992 0.360 -3.331
H -2.415 0.597 -1.328
O -0.388 -3.773 3.247
C -0.384 1.249 -1.069
O -1.366 -3.677 1.098
SMILES: N#Cc1ccc(CC(=O)/C=C(/O)B(O)O)cc1

27
C11H10BNO4
O -1.246 0.312 3.360
C 1.719 -2.271 -1.502
C 1.528 0.037 -0.810
H 0.725 1.381 -2.278
C 1.003 0.359 -2.060
C 1.692 1.088 0.260
C 1.880 -1.287 -0.540
C 1.195 -1.936 -2.753
C -0.655 1.169 1.235
H 0.431 -0.366 -4.002
C 0.737 0.803 1.400
H 1.488 2.074 -0.155
C -1.570 0.914 2.206
H 1.993 -3.294 -1.294
H -0.985 1.652 0.328
H 2.278 -1.543 0.433
O 1.149 0.239 2.419
B -3.102 1.286 2.108
C 0.836 -0.618 -3.032
C 1.026 -2.951 -3.752
H -3.457 0.568 3.856
H 2.703 1.069 0.663
O -3.555 1.892 0.984
O -3.930 0.998 3.139
H -4.496 2.073 1.025
N 0.890 -3.772 -4.558
H -0.278 0.123 3.319
SMILES: N#Cc1ccc(CC(=O)/C=C(\O)B(O)O)cc1

13
C5H5ClOS
S 0.522 1.219 -0.825
C -0.575 -0.089 -0.538
H 3.010 1.143 1.572
C -1.757 -0.300 -1.402
H 1.460 -0.792 2.032
Cl -3.062 0.905 -1.089
C 0.994 -0.346 1.167
C 1.486 0.751 0.523
H -1.524 -0.209 -2.458
C -0.198 -0.821 0.548
H -2.188 -1.278 -1.211
O 2.586 1.494 0.785
H -0.755 -1.678 0.896
SMILES: Oc1ccc(CCl)s1